Calculated conformers (isolated molecules, atoms numbered as in the SMILES, hydrogens last, ±0.1 kcal/mol):

**NCC[C@@H]1C[C@@H]2CCS[C@@]2(C(=O)c2nnc(C=O)[nH]2)[C@H](F)C1**

conformer	shape	relative energy (kcal/mol)
1	H23-N1-C2-C3 -66°; N1-C2-C3-C4 -56°; C2-C3-C4-C5 -56°; S9-C10-C11-O12 -129°; C10-C11-C13-N14 -151°; C3 on C4 equatorial; C7 on C6 equatorial; S9 on C10 equatorial; C11 on C10 axial; F21 on C20 equatorial	0.00
2	H23-N1-C2-C3 170°; N1-C2-C3-C4 59°; C2-C3-C4-C5 -177°; S9-C10-C11-O12 -122°; C10-C11-C13-N14 -5°; C3 on C4 equatorial; C7 on C6 equatorial; S9 on C10 equatorial; C11 on C10 axial; F21 on C20 equatorial	0.74
3	H23-N1-C2-C3 73°; N1-C2-C3-C4 -60°; C2-C3-C4-C5 -58°; S9-C10-C11-O12 -122°; C10-C11-C13-N14 -6°; C3 on C4 equatorial; C7 on C6 equatorial; S9 on C10 equatorial; C11 on C10 axial; F21 on C20 equatorial	0.77
4	H23-N1-C2-C3 65°; N1-C2-C3-C4 -176°; C2-C3-C4-C5 -61°; S9-C10-C11-O12 -121°; C10-C11-C13-N14 -7°; C3 on C4 equatorial; C7 on C6 equatorial; S9 on C10 equatorial; C11 on C10 axial; F21 on C20 equatorial	0.82
5	H23-N1-C2-C3 -61°; N1-C2-C3-C4 -175°; C2-C3-C4-C5 -62°; S9-C10-C11-O12 -122°; C10-C11-C13-N14 -5°; C3 on C4 equatorial; C7 on C6 equatorial; S9 on C10 equatorial; C11 on C10 axial; F21 on C20 equatorial	0.91

**NCC[C@@H]1C[C@@H]2CCS[C@]2(C(=O)c2nnc(C=O)[nH]2)[C@@H](F)C1**

conformer	shape	relative energy (kcal/mol)
1	H23-N1-C2-C3 -72°; N1-C2-C3-C4 59°; C2-C3-C4-C5 -177°; S9-C10-C11-O12 115°; C10-C11-C13-N14 -2°; C3 on C4 equatorial; C7 on C6 equatorial; S9 on C10 axial; C11 on C10 equatorial; F21 on C20 axial	0.00
2	H23-N1-C2-C3 -173°; N1-C2-C3-C4 -61°; C2-C3-C4-C5 -60°; S9-C10-C11-O12 115°; C10-C11-C13-N14 -1°; C3 on C4 equatorial; C7 on C6 equatorial; S9 on C10 axial; C11 on C10 equatorial; F21 on C20 axial	0.43
3	H23-N1-C2-C3 179°; N1-C2-C3-C4 77°; C2-C3-C4-C5 -68°; S9-C10-C11-O12 114°; C10-C11-C13-N14 -3°; C3 on C4 equatorial; C7 on C6 equatorial; S9 on C10 axial; C11 on C10 equatorial; F21 on C20 axial	1.12
4	H23-N1-C2-C3 -179°; N1-C2-C3-C4 179°; C2-C3-C4-C5 63°; S9-C10-C11-O12 115°; C10-C11-C13-N14 -1°; C3 on C4 equatorial; C7 on C6 equatorial; S9 on C10 axial; C11 on C10 equatorial; F21 on C20 axial	1.36
5	H23-N1-C2-C3 179°; N1-C2-C3-C4 60°; C2-C3-C4-C5 43°; S9-C10-C11-O12 114°; C10-C11-C13-N14 -1°; C3 on C4 equatorial; C7 on C6 equatorial; S9 on C10 axial; C11 on C10 equatorial; F21 on C20 axial	1.51

**CC/C=C(/O)Cc1ccc(C(F)(F)F)cc1**

conformer	shape	relative energy (kcal/mol)
1	C1-C2-C3-C4 109°; C3-C4-O5-H23 4°; C3-C4-C6-C7 -101°; C4-C6-C7-C8 99°; C9-C10-C11-F12 123°	0.00
2	C1-C2-C3-C4 -103°; C3-C4-O5-H23 -4°; C3-C4-C6-C7 92°; C4-C6-C7-C8 -110°; C9-C10-C11-F12 55°	0.09
3	C1-C2-C3-C4 117°; C3-C4-O5-H23 3°; C3-C4-C6-C7 -108°; C4-C6-C7-C8 -101°; C9-C10-C11-F12 137°	0.16
4	C1-C2-C3-C4 -111°; C3-C4-O5-H23 4°; C3-C4-C6-C7 -107°; C4-C6-C7-C8 68°; C9-C10-C11-F12 -51°	0.30
5	C1-C2-C3-C4 116°; C3-C4-O5-H23 -4°; C3-C4-C6-C7 98°; C4-C6-C7-C8 70°; C9-C10-C11-F12 -45°	0.31

**NC(=O)[C@@H]1CCC[C@H]2CCC[C@@H]21**

conformer	shape	relative energy (kcal/mol)
1	H13-N1-C2-O3 2°; N1-C2-C4-C5 -124°; C2 on C4 axial; C9 on C8 equatorial; C11 on C12 equatorial	0.00
2	H13-N1-C2-O3 9°; N1-C2-C4-C5 23°; C2 on C4 axial; C9 on C8 equatorial; C11 on C12 equatorial	2.58
3	H13-N1-C2-O3 173°; N1-C2-C4-C5 -135°	4.58
4	H13-N1-C2-O3 1°; N1-C2-C4-C5 -129°	4.62